Calculated conformers (gas phase, atoms numbered as in the SMILES, hydrogens last, ±0.1 kcal/mol)

O=C(O)[C@H](CO)CCl

conformer,shape,relative energy (kcal/mol)
1,O1-C2-O3-H9 1°; O1-C2-C4-C5 -6°; C2-C4-C5-O6 64°; C4-C5-O6-H13 -70°; C2-C4-C7-Cl8 59°; hydrogen bond O6-H···O1 2.17 Å,0.00
2,O1-C2-O3-H9 -1°; O1-C2-C4-C5 2°; C2-C4-C5-O6 61°; C4-C5-O6-H13 -69°; C2-C4-C7-Cl8 -172°; hydrogen bond O6-H···O1 2.17 Å,0.79
3,O1-C2-O3-H9 2°; O1-C2-C4-C5 -2°; C2-C4-C5-O6 175°; C4-C5-O6-H13 174°; C2-C4-C7-Cl8 59°,1.20
4,O1-C2-O3-H9 -1°; O1-C2-C4-C5 126°; C2-C4-C5-O6 -59°; C4-C5-O6-H13 -177°; C2-C4-C7-Cl8 -171°,1.33
5,O1-C2-O3-H9 0°; O1-C2-C4-C5 172°; C2-C4-C5-O6 69°; C4-C5-O6-H13 -72°; C2-C4-C7-Cl8 67°,1.79

O=C(O)[C@H](CO)C[N+](=O)[O-]

conformer,shape,relative energy (kcal/mol)
1,O1-C2-O3-H11 -1°; O1-C2-C4-C5 124°; C2-C4-C5-O6 -66°; C4-C5-O6-H15 -83°; C2-C4-C7-N8 175°; hydrogen bond O6-H···O9 2.27 Å,0.00
2,O1-C2-O3-H11 5°; O1-C2-C4-C5 1°; C2-C4-C5-O6 -67°; C4-C5-O6-H15 67°; C2-C4-C7-N8 59°; hydrogen bond O6-H···O1 2.30 Å,0.70
3,O1-C2-O3-H11 2°; O1-C2-C4-C5 -16°; C2-C4-C5-O6 177°; C4-C5-O6-H15 177°; C2-C4-C7-N8 62°,0.91
4,O1-C2-O3-H11 0°; O1-C2-C4-C5 121°; C2-C4-C5-O6 -62°; C4-C5-O6-H15 173°; C2-C4-C7-N8 -68°,1.20
5,O1-C2-O3-H11 178°; O1-C2-C4-C5 6°; C2-C4-C5-O6 -67°; C4-C5-O6-H15 70°; C2-C4-C7-N8 -92°; hydrogen bond O3-H···O9 1.81 Å; hydrogen bond O6-H···O1 2.15 Å,1.43

O=C(O)[C@H](CO)Cc1ccc(F)cc1

conformer,shape,relative energy (kcal/mol)
1,O1-C2-O3-H15 1°; O1-C2-C4-C5 22°; C2-C4-C5-O6 -67°; C4-C5-O6-H19 63°; C2-C4-C7-C8 -175°; hydrogen bond O6-H···O1 2.13 Å,0.00
2,O1-C2-O3-H15 0°; O1-C2-C4-C5 5°; C2-C4-C5-O6 59°; C4-C5-O6-H19 -69°; C2-C4-C7-C8 -175°; hydrogen bond O6-H···O1 2.18 Å,1.27
3,O1-C2-O3-H15 -1°; O1-C2-C4-C5 2°; C2-C4-C5-O6 178°; C4-C5-O6-H19 -175°; C2-C4-C7-C8 64°,2.43
4,O1-C2-O3-H15 0°; O1-C2-C4-C5 85°; C2-C4-C5-O6 175°; C4-C5-O6-H19 -75°; C2-C4-C7-C8 -69°,2.98
5,O1-C2-O3-H15 0°; O1-C2-C4-C5 122°; C2-C4-C5-O6 75°; C4-C5-O6-H19 -55°; C2-C4-C7-C8 -170°,3.00

O=C(O)C[C@H](CO)B(O)O

conformer,shape,relative energy (kcal/mol)
1,O1-C2-O3-H11 -1°; O1-C2-C4-C5 -10°; C2-C4-C5-C6 -70°; C4-C5-C6-O7 178°; C5-C6-O7-H17 -174°; hydrogen bond O10-H···O7 1.89 Å,0.00
2,O1-C2-O3-H11 1°; O1-C2-C4-C5 121°; C2-C4-C5-C6 -59°; C4-C5-C6-O7 177°; C5-C6-O7-H17 -178°; hydrogen bond O9-H···O7 1.90 Å,0.86
3,O1-C2-O3-H11 1°; O1-C2-C4-C5 -75°; C2-C4-C5-C6 -166°; C4-C5-C6-O7 -64°; C5-C6-O7-H17 84°; hydrogen bond O9-H···O1 1.85 Å,2.24
4,O1-C2-O3-H11 1°; O1-C2-C4-C5 -83°; C2-C4-C5-C6 -51°; C4-C5-C6-O7 -59°; C5-C6-O7-H17 79°,5.99
5,O1-C2-O3-H11 -1°; O1-C2-C4-C5 -21°; C2-C4-C5-C6 174°; C4-C5-C6-O7 -178°; C5-C6-O7-H17 177°,6.50

O=C(O)C[C@H](CO)c1ccc(Cl)cc1

conformer,shape,relative energy (kcal/mol)
1,O1-C2-O3-H15 0°; O1-C2-C4-C5 79°; C2-C4-C5-C6 -52°; C4-C5-C6-O7 -45°; C5-C6-O7-H21 81°; hydrogen bond O7-H···O1 2.08 Å,0.00
2,O1-C2-O3-H15 0°; O1-C2-C4-C5 -61°; C2-C4-C5-C6 55°; C4-C5-C6-O7 44°; C5-C6-O7-H21 -84°; hydrogen bond O7-H···O1 2.16 Å,0.59
3,O1-C2-O3-H15 1°; O1-C2-C4-C5 24°; C2-C4-C5-C6 -169°; C4-C5-C6-O7 177°; C5-C6-O7-H21 58°,0.66
4,O1-C2-O3-H15 -1°; O1-C2-C4-C5 -13°; C2-C4-C5-C6 -64°; C4-C5-C6-O7 -50°; C5-C6-O7-H21 179°,1.19
5,O1-C2-O3-H15 0°; O1-C2-C4-C5 -129°; C2-C4-C5-C6 180°; C4-C5-C6-O7 59°; C5-C6-O7-H21 179°,1.57

O=C(O)CC[C@H](CO)C1CCC1

conformer,shape,relative energy (kcal/mol)
1,O1-C2-O3-H13 0°; O1-C2-C4-C5 12°; C2-C4-C5-C6 85°; C4-C5-C6-C7 -62°; C5-C6-C7-O8 -62°; hydrogen bond O8-H···O1 1.98 Å,0.00
2,O1-C2-O3-H13 -1°; O1-C2-C4-C5 -18°; C2-C4-C5-C6 -65°; C4-C5-C6-C7 -58°; C5-C6-C7-O8 -55°,2.57
3,O1-C2-O3-H13 0°; O1-C2-C4-C5 4°; C2-C4-C5-C6 -174°; C4-C5-C6-C7 -55°; C5-C6-C7-O8 -55°,2.99
4,O1-C2-O3-H13 1°; O1-C2-C4-C5 14°; C2-C4-C5-C6 62°; C4-C5-C6-C7 176°; C5-C6-C7-O8 -65°,3.22
5,O1-C2-O3-H13 0°; O1-C2-C4-C5 80°; C2-C4-C5-C6 -58°; C4-C5-C6-C7 -61°; C5-C6-C7-O8 68°; hydrogen bond O8-H···O1 2.02 Å,3.81